Heats of reaction, calculated (gas phase, 298.15 K, machine-learned potential, ±0.05 eV)

| reaction | type | reaction enthalpy (eV) | Gibbs energy of reaction (eV) |
| --- | --- | --- | --- |
| COC1CNCC2CCCCC21C(=O)Nc1ncn[nH]1 + O[N+](=O)[O-] = COC1CNCC2CCCCC21C(=O)Nc1nc([N+](=O)[O-])n[nH]1 + O | nitration of the aromatic ring with nitric acid | -0.889 | -0.812 |
| COC1CNCC2CCCCC21C(=O)Nc1ncn[nH]1 + C = COC1CNCC2CCCCC21C + O=CNc1ncn[nH]1 | exchange of groups with methane | 0.519 | 0.392 |
| COC1CNCC2CCCCC21C(=O)Nc1ncn[nH]1 + ClCl = COC1CNCC2CCCC(Cl)C21C(=O)Nc1ncn[nH]1 + Cl | chlorination of a saturated carbon | -1.075 | -1.037 |
| COC1CNCC2CCCCC21C(=O)Nc1ncn[nH]1 + ClCl = COC1CNCC2CCCCC21C(=O)Nc1nc(Cl)n[nH]1 + Cl | chlorination of the aromatic ring | -1.021 | -1.004 |
| COC1CNCC2CCCCC21C(=O)Nc1ncn[nH]1 + ClCl = COC1CNCC2CC(Cl)CCC21C(=O)Nc1ncn[nH]1 + Cl | chlorination of a saturated carbon | -1.226 | -1.191 |
| COC1CNCC2CCCCC21C(=O)Nc1ncn[nH]1 + O = COC1CNCC2CCCCC21C(=O)O + Nc1ncn[nH]1 | hydrolysis of the C(=O)-N bond | 0.376 | 0.280 |